Isomers (computed, gas phase, 298.15 K, from a machine-learned potential, ±0.9 kJ/mol)

C9H13N:

| isomer | ΔH relative to the lowest isomer listed (kJ/mol) |
| --- | --- |
| C=C(/C=C\C#N)C(C)(C)C | 2 |
| C=C(/C=C/C#N)C(C)(C)C | 0 |

C3H4N2O2:

| isomer | ΔH relative to the lowest isomer listed (kJ/mol) |
| --- | --- |
| C=C/C=N\[N+](=O)[O-] | 5 |
| C=C/C=N/[N+](=O)[O-] | 0 |

C8H15P:

| isomer | ΔH relative to the lowest isomer listed (kJ/mol) |
| --- | --- |
| C/C=C/[C@H]1C[C@H]1P(C)C | 3 |
| C/C=C/[C@H]1C[C@@H]1P(C)C | 0 |
| C/C=C\[C@H]1C[C@@H]1P(C)C | 4 |
| C/C=C\[C@H]1C[C@H]1P(C)C | 8 |

C12H17NO3S:

| isomer | ΔH relative to the lowest isomer listed (kJ/mol) |
| --- | --- |
| NS(=O)(=O)[C@H]1CCCC[C@H]1Oc1ccccc1 | 1 |
| NS(=O)(=O)[C@H]1CCCC[C@@H]1Oc1ccccc1 | 0 |

C6H10N2O2:

| isomer | ΔH relative to the lowest isomer listed (kJ/mol) |
| --- | --- |
| CC(=O)C/N=C\CC(N)=O | 11 |
| CC(=O)C/N=C/CC(N)=O | 0 |

C9H14O3S:

| isomer | ΔH relative to the lowest isomer listed (kJ/mol) |
| --- | --- |
| C=C/C=C(/C(=O)S(C)(=O)=O)C(C)C | 0 |
| C=C/C=C(\C(=O)S(C)(=O)=O)C(C)C | 9 |

C12H16S:

| isomer | ΔH relative to the lowest isomer listed (kJ/mol) |
| --- | --- |
| CS[C@H]1CC[C@H]1Cc1ccccc1 | 3 |
| CS[C@H]1CC[C@@H]1Cc1ccccc1 | 0 |

C12H21NO3:

| isomer | ΔH relative to the lowest isomer listed (kJ/mol) |
| --- | --- |
| CC(=O)[C@H]1C[C@]2(C(C)(C)C)C[C@@H](N)O[C@]12O | 10 |
| CC(=O)[C@H]1C[C@]2(C(C)(C)C)C[C@H](N)O[C@@]12O | 204 |
| CC(=O)[C@H]1C[C@]2(C(C)(C)C)C[C@@H](N)O[C@@]12O | 223 |
| CC(=O)[C@H]1C[C@@]2(C(C)(C)C)C[C@H](N)O[C@@]12O | 0 |